Enthalpies of isomers, calculated (isolated molecules, 298.15 K):

**C11H16O2 (±0.2 kcal/mol)**

isomer: relative enthalpy (kcal/mol)
- O=C(O)C[C@@H]1CCC=C[C@@H]1C1CC1: 0.4
- O=C(O)C[C@@H]1CCC=C[C@H]1C1CC1: 0.0

**C9H10S (±0.5 kcal/mol)**

- C#Cc1ccc(C(C)C)s1: 30.6
- Cc1ccc(CC=S)cc1: 3.4
- Cc1ccc(/C=C/S)cc1: 0.0
- Sc1cccc(C2CC2)c1: 10.2

**C16H23N3O2S (±0.3 kcal/mol)**

- O/N=C/c1cc(CC[C@@H]2CC[C@H]3CCCC[C@@H]3S2)nnc1O: 0.0
- O/N=C/c1cc(CC[C@@H]2CC[C@@H]3CCCC[C@H]3S2)nnc1O: 2.9
- O/N=C\c1cc(CC[C@@H]2CC[C@@H]3CCCC[C@H]3S2)nnc1O: 4.7
- O/N=C/c1cc(CC[C@@H]2CC[C@@H]3CCCC[C@@H]3S2)nnc1O: 10.7

**C11H15FN2 (±0.2 kcal/mol)**

- CN(/C=C\CN)Cc1ccc(F)cc1: 3.5
- CN(/C=C/CN)Cc1ccc(F)cc1: 0.0

**C9H17F2N (±0.5 kcal/mol)**

- C[C@@H](CC(F)F)C1CCNCC1: 4.3
- CN(C)C1(C(F)F)CCCCC1: 11.5
- CC(C)(C)[C@@H]1CCN[C@@H](F)[C@@H]1F: 0.0
- CC(C)[C@@]1(C(F)F)CCCNC1: 4.8
- NC[C@@H]1CCC[C@H](C(F)F)CC1: 3.1
- CC(C)[C@@H]1NCCC[C@H]1C(F)F: 1.1

**C12H14N2O2 (±0.3 kcal/mol)**

- NC/C=C\[C@@H]1C[C@H]1c1ccc([N+](=O)[O-])cc1: 0.5
- NC/C=C\[C@@H]1C[C@@H]1c1ccc([N+](=O)[O-])cc1: 1.0
- NC/C=C/[C@@H]1C[C@H]1c1ccc([N+](=O)[O-])cc1: 0.0
- NC/C=C/[C@@H]1C[C@@H]1c1ccc([N+](=O)[O-])cc1: 0.2